**Electron affinities of radicals, calculated (gas phase, 298.15 K, from a machine-learned potential, ±2 kJ/mol)**

| radical | anion | electron affinity (kJ/mol) |
| --- | --- | --- |
| [CH2]C(=O)Nc1nc(C(=O)OC)cs1 | [CH2-]C(=O)Nc1nc(C(=O)OC)cs1 | 235.9 |
| COC(=O)c1csc([N]C(C)=O)n1 | COC(=O)c1csc([N-]C(C)=O)n1 | 320.3 |